# Conformers (calculated, isolated molecules, atoms numbered as in the SMILES, hydrogens last, ±0.1 kcal/mol)

## CC(C)[C@@H](O)/C=C/[Si](C)(C)C

conformer: shape, energy above the lowest (kcal/mol)
1: C1-C2-C4-O5 55°; C2-C4-O5-H20 174°; C2-C4-C6-C7 119°; C6-C7-Si8-C9 115°, 0.00
2: C1-C2-C4-O5 -65°; C2-C4-O5-H20 177°; C2-C4-C6-C7 114°; C6-C7-Si8-C9 0°, 0.35
3: C1-C2-C4-O5 58°; C2-C4-O5-H20 175°; C2-C4-C6-C7 122°; C6-C7-Si8-C9 179°, 1.05
4: C1-C2-C4-O5 63°; C2-C4-O5-H20 178°; C2-C4-C6-C7 114°; C6-C7-Si8-C9 180°, 1.88
5: C1-C2-C4-O5 -68°; C2-C4-O5-H20 71°; C2-C4-C6-C7 -130°; C6-C7-Si8-C9 64°, 2.35

## CC(C)[C@@H](O)/C=C/c1cccs1

1: C1-C2-C4-O5 171°; C2-C4-O5-H21 175°; C2-C4-C6-C7 116°; C6-C7-C8-C9 -180°, 0.00
2: C1-C2-C4-O5 -62°; C2-C4-O5-H21 176°; C2-C4-C6-C7 114°; C6-C7-C8-C9 179°, 0.44
3: C1-C2-C4-O5 56°; C2-C4-O5-H21 174°; C2-C4-C6-C7 123°; C6-C7-C8-C9 -2°, 0.77
4: C1-C2-C4-O5 171°; C2-C4-O5-H21 176°; C2-C4-C6-C7 116°; C6-C7-C8-C9 0°, 1.13
5: C1-C2-C4-O5 -62°; C2-C4-O5-H21 177°; C2-C4-C6-C7 115°; C6-C7-C8-C9 0°, 1.55

## CC(C)[C@@H](O)/C=C\c1cccs1

1: C1-C2-C4-O5 54°; C2-C4-O5-H21 143°; C2-C4-C6-C7 151°; C6-C7-C8-C9 24°, 0.00
2: C1-C2-C4-O5 66°; C2-C4-O5-H21 -176°; C2-C4-C6-C7 100°; C6-C7-C8-C9 -29°, 0.05
3: C1-C2-C4-O5 169°; C2-C4-O5-H21 178°; C2-C4-C6-C7 122°; C6-C7-C8-C9 -40°, 0.59
4: C1-C2-C4-O5 -65°; C2-C4-O5-H21 174°; C2-C4-C6-C7 116°; C6-C7-C8-C9 48°, 1.27
5: C1-C2-C4-O5 -179°; C2-C4-O5-H21 178°; C2-C4-C6-C7 128°; C6-C7-C8-C9 101°, 1.36

## CC(C)/C=C/[C@@H](C)O

1: C1-C2-C4-C5 117°; C4-C5-C6-C7 123°; C5-C6-O8-H22 52°, 0.00
2: C1-C2-C4-C5 -122°; C4-C5-C6-C7 125°; C5-C6-O8-H22 52°, 0.24
3: C1-C2-C4-C5 -5°; C4-C5-C6-C7 121°; C5-C6-O8-H22 52°, 0.25
4: C1-C2-C4-C5 -2°; C4-C5-C6-C7 -111°; C5-C6-O8-H22 56°, 0.99
5: C1-C2-C4-C5 119°; C4-C5-C6-C7 -129°; C5-C6-O8-H22 -62°, 1.07

## CC(C)/C=C\[C@@H](C)O

1: C1-C2-C4-C5 -120°; C4-C5-C6-C7 120°; C5-C6-O8-H22 52°, 0.00
2: C1-C2-C4-C5 112°; C4-C5-C6-C7 171°; C5-C6-O8-H22 -48°, 1.16
3: C1-C2-C4-C5 115°; C4-C5-C6-C7 103°; C5-C6-O8-H22 -173°, 1.24
4: C1-C2-C4-C5 -120°; C4-C5-C6-C7 -76°; C5-C6-O8-H22 48°, 1.54
5: C1-C2-C4-C5 127°; C4-C5-C6-C7 -80°; C5-C6-O8-H22 49°, 1.55

## CC(C)/C=C/[C@@H](N)O

1: C1-C2-C4-C5 120°; C4-C5-C6-N7 9°; C5-C6-N7-H19 60°; C5-C6-O8-H21 -51°, 0.00
2: C1-C2-C4-C5 -3°; C4-C5-C6-N7 -139°; C5-C6-N7-H19 57°; C5-C6-O8-H21 -54°, 0.24
3: C1-C2-C4-C5 -1°; C4-C5-C6-N7 10°; C5-C6-N7-H19 59°; C5-C6-O8-H21 -51°, 0.25
4: C1-C2-C4-C5 119°; C4-C5-C6-N7 -115°; C5-C6-N7-H19 62°; C5-C6-O8-H21 62°, 0.25
5: C1-C2-C4-C5 117°; C4-C5-C6-N7 126°; C5-C6-N7-H19 61°; C5-C6-O8-H21 51°, 0.32